Geometry of C[C@@H]1CCO[C@]1(F)O[C@@](C)(Br)CNS(=O)(=O)c1cc(C#N)sn1, C12H15BrFN3O4S2 (computed, isolated molecules, Å, at the energy minimum)

38
C[C@@H]1CCO[C@]1(F)O[C@@](C)(Br)CNS(=O)(=O)c1cc(C#N)sn1 C12H15BrFN3O4S2
C -2.81 1.59 2.82
C -2.97 1.38 1.33
C -4.04 0.39 0.89
C -3.62 0.07 -0.53
O -2.19 0.25 -0.57
C -1.76 0.78 0.62
F -0.82 1.75 0.32
O -1.14 -0.14 1.47
C -0.33 -1.17 0.98
C 0.41 -1.72 2.17
Br -1.45 -2.65 0.25
C 0.60 -0.77 -0.16
N 1.56 0.24 0.29
S 3.12 0.07 -0.02
O 3.51 -1.26 0.28
O 3.79 1.20 0.54
C 3.27 0.20 -1.79
C 4.28 -0.44 -2.54
C 4.13 -0.11 -3.86
C 4.91 -0.54 -4.97
N 5.54 -0.87 -5.88
S 2.78 0.94 -4.04
N 2.41 0.95 -2.45
H -2.68 0.64 3.33
H -1.95 2.22 3.04
H -3.70 2.08 3.22
H -3.14 2.33 0.82
H -5.05 0.80 0.95
H -3.99 -0.51 1.52
H -3.83 -0.96 -0.83
H -4.06 0.76 -1.26
H -0.31 -2.05 2.92
H 1.03 -2.56 1.87
H 1.03 -0.94 2.59
H 0.04 -0.41 -1.02
H 1.16 -1.66 -0.45
H 1.24 1.20 0.26
H 5.03 -1.10 -2.14

Rotational constants (GHz): 0.317, 0.099, 0.098